# Computed acidities of C=CC(c1ccc(N)cc1)S(C)=O (isolated molecules, 298.15 K, from a machine-learned potential, ±0.6 kcal/mol)

ion formed: atom | deprotonation enthalpy (kcal/mol)
- C=C[C-](c1ccc(N)cc1)S(C)=O: C | 354.7
- C=CC(c1ccc([NH-])cc1)S(C)=O: N | 356.1
- C=CC(c1ccc(N)cc1)S([CH2-])=O: C | 371.4